**Bonds broken and formed (computed, gas phase, 298.15 K, bond dissociation enthalpies in kcal/mol, ±0.6 kcal/mol)**

COC(=O)C(=O)c1nnc(Cl)s1 + water, O → COC(=O)C(=O)O + Clc1nncs1; broken C-C in COC(=O)C(=O)c1nnc(Cl)s1 95.7, O-H in water, O 118.6; formed C-O in COC(=O)C(=O)O 108.1, C-H in Clc1nncs1 113.4; ΔH 214.3 - 221.5 = -7.2 kcal/mol